Conformers of OC[C@@H]1CCC[C@H]1[C@@H](Nc1cccnc1)Oc1cnsc1, computed (gas phase, atoms numbered as in the SMILES, hydrogens last, machine-learned potential, ±0.4 kJ/mol)

conformer: shape | ΔE (kJ/mol)
- 1: H22-O1-C2-C3 -174°; O1-C2-C3-C4 178°; C6-C7-C8-N9 -178°; C7-C8-N9-C10 -157°; C8-N9-C10-C11 -20°; hydrogen bond N9-H···O1 1.97 Å | 0.00
- 2: H22-O1-C2-C3 -176°; O1-C2-C3-C4 177°; C6-C7-C8-N9 -58°; C7-C8-N9-C10 -177°; C8-N9-C10-C11 -163° | 7.69
- 3: H22-O1-C2-C3 -178°; O1-C2-C3-C4 175°; C6-C7-C8-N9 -64°; C7-C8-N9-C10 -71°; C8-N9-C10-C11 165° | 14.72
- 4: H22-O1-C2-C3 66°; O1-C2-C3-C4 176°; C6-C7-C8-N9 -179°; C7-C8-N9-C10 -180°; C8-N9-C10-C11 -165°; hydrogen bond N9-H···O1 2.27 Å | 17.17
- 5: H22-O1-C2-C3 -175°; O1-C2-C3-C4 178°; C6-C7-C8-N9 -62°; C7-C8-N9-C10 -94°; C8-N9-C10-C11 -163° | 19.95